**Bonds broken and formed (computed, isolated molecules, 298.15 K, bond dissociation enthalpies in kcal/mol, from a machine-learned potential, ±0.7 kcal/mol)**

CNC(=O)n1ncc(CCl)c1OC(=O)Sc1nnns1 + CCl -> C + O=C(Oc1c(CCl)cnn1C(=O)NCCl)Sc1nnns1; broken H-C in CNC(=O)n1ncc(CCl)c1OC(=O)Sc1nnns1 94.3, C-Cl in CCl 83.6; formed H-C in C 104.7, C-Cl in O=C(Oc1c(CCl)cnn1C(=O)NCCl)Sc1nnns1 77.5; ΔH 177.9 - 182.2 = -4.3 kcal/mol